Computed geometry and vibrations (gas phase, Å, at the energy minimum)

CC(=O)O/C=N/OC(=O)CC(N)=O, C6H8N2O5

21
CC(=O)O/C=N/OC(=O)CC(N)=O
C 1.42 0.76 -0.83
C -3.38 -1.11 1.59
C 3.99 0.86 -0.92
C 2.70 1.30 -0.25
O 1.17 0.60 -1.99
H 4.77 0.36 -2.71
N 3.94 0.70 -2.26
H 2.78 1.06 0.81
C -4.74 -1.55 1.15
N -0.72 0.08 -0.28
H -1.03 -0.30 1.76
H -5.32 -1.85 2.02
H -5.23 -0.73 0.63
H 3.05 0.66 -2.72
O -2.65 -0.70 0.49
C -1.38 -0.29 0.74
O -2.95 -1.10 2.70
O 5.01 0.74 -0.26
H -4.64 -2.38 0.45
H 2.64 2.39 -0.33
O 0.55 0.50 0.19

Vibrational wavenumbers, cm⁻¹: 14, 23, 53, 55, 80, 92, 95, 148, 182, 240, 277, 371, 383, 388, 430, 463, 511, 545, 589, 593, 619, 654, 705, 790, 873, 914, 966, 973, 980, 1007, 1021, 1073, 1123, 1169, 1213, 1222, 1243, 1333, 1361, 1383, 1413, 1454, 1478, 1485, 1625, 1701, 1772, 1827, 1843, 3061, 3069, 3145, 3160, 3190, 3203, 3564, 3714
Zero-point energy: 95.6 kcal/mol
Entropy at 298.15 K (vibrations below 60 cm^-1 counted as 60): 502.9 J/(mol K)
Rotational constants (GHz): 2.934, 0.240, 0.226

CC(=O)O/C=N\OC(=O)CC=O, C6H7NO5

19
CC(=O)O/C=N\OC(=O)CC=O
H 0.92 0.33 2.35
C 1.87 -1.30 3.37
C -0.16 -0.57 -1.87
H -3.44 2.35 -2.40
O -0.97 0.43 -1.43
H -2.06 2.76 -1.36
O 1.28 -1.15 4.40
O 2.47 -1.96 0.61
O 0.81 -0.48 0.10
C 1.76 -1.04 0.90
C -1.92 0.88 -2.33
H -3.23 1.57 -0.81
O -2.04 0.44 -3.43
H 2.68 0.29 2.23
H 2.54 -2.16 3.20
C -2.72 1.97 -1.69
H -0.31 -0.94 -2.88
C 1.77 -0.32 2.22
N 0.76 -1.09 -1.17

Vibrational wavenumbers, cm⁻¹: 18, 27, 37, 78, 80, 94, 125, 153, 201, 234, 274, 389, 429, 475, 553, 588, 606, 625, 662, 747, 811, 892, 926, 962, 1007, 1028, 1042, 1073, 1077, 1116, 1175, 1223, 1237, 1322, 1343, 1412, 1414, 1450, 1478, 1485, 1716, 1783, 1843, 1846, 2987, 3053, 3069, 3144, 3154, 3190, 3245
Zero-point energy: 84.2 kcal/mol
Entropy at 298.15 K (vibrations below 60 cm^-1 counted as 60): 482.5 J/(mol K)
Rotational constants (GHz): 2.073, 0.354, 0.310

CC(=O)O/C=N/OC(=O)CCC#N, C7H8N2O4

21
CC(=O)O/C=N/OC(=O)CCC#N
C 2.84 2.36 -0.33
O 1.74 1.54 -0.51
H -2.11 -0.50 -0.05
O 0.05 -0.56 1.62
H 1.89 0.93 1.49
O -1.32 -1.98 2.56
C -1.03 -1.39 1.56
H 4.03 3.70 -1.46
H 2.30 3.68 -1.89
H -1.08 -1.82 -0.52
H 3.33 2.35 -2.39
O 3.42 2.44 0.71
H -3.62 -2.12 1.19
C -2.94 -2.46 0.41
N -4.27 -2.65 -1.84
H -2.59 -3.45 0.70
N 0.32 0.09 0.39
C 3.16 3.07 -1.60
C 1.34 0.83 0.56
C -3.69 -2.58 -0.85
C -1.77 -1.49 0.25

Vibrational wavenumbers, cm⁻¹: 20, 52, 56, 75, 92, 96, 118, 124, 154, 204, 254, 298, 367, 374, 385, 480, 519, 549, 588, 589, 665, 677, 788, 857, 945, 963, 973, 1014, 1036, 1042, 1073, 1079, 1178, 1200, 1216, 1235, 1314, 1318, 1343, 1412, 1416, 1461, 1478, 1480, 1485, 1706, 1831, 1846, 2301, 3069, 3081, 3089, 3120, 3138, 3144, 3190, 3206
Zero-point energy: 95.4 kcal/mol
Entropy at 298.15 K (vibrations below 60 cm^-1 counted as 60): 504.8 J/(mol K)
Rotational constants (GHz): 1.604, 0.272, 0.234

CC(=O)O/C=N\OC(=O)CCC#N, C7H8N2O4

21
CC(=O)O/C=N\OC(=O)CCC#N
H -2.00 0.01 -1.60
N 0.85 1.98 1.68
C 0.45 -2.19 -1.02
C -0.15 2.27 0.94
C 1.74 -1.50 0.97
C 1.75 -2.28 -0.34
O -0.93 1.36 0.34
C 1.54 -0.03 0.71
N -0.59 -2.09 -1.52
O -2.07 3.01 -0.72
O 0.99 0.55 1.80
C -2.68 0.70 -1.09
H 2.70 -1.63 1.47
O 1.83 0.53 -0.31
C -1.91 1.84 -0.52
H -3.43 1.08 -1.78
H 2.51 -1.87 -1.01
H -3.15 0.14 -0.28
H 1.97 -3.33 -0.16
H -0.38 3.32 0.79
H 0.96 -1.86 1.65

Vibrational wavenumbers, cm⁻¹: 37, 40, 54, 75, 96, 128, 134, 179, 196, 225, 275, 319, 363, 398, 417, 513, 560, 587, 588, 640, 683, 731, 841, 873, 897, 958, 977, 994, 1016, 1023, 1064, 1070, 1152, 1190, 1214, 1238, 1264, 1316, 1369, 1402, 1416, 1471, 1475, 1476, 1485, 1704, 1817, 1851, 2301, 3065, 3074, 3083, 3129, 3139, 3139, 3188, 3236
Zero-point energy: 96.0 kcal/mol
Entropy at 298.15 K (vibrations below 60 cm^-1 counted as 60): 487.6 J/(mol K)
Rotational constants (GHz): 1.097, 0.626, 0.436

CC(=O)O/C=N/OC(=O)CCCl, C6H8ClNO4

20
CC(=O)O/C=N/OC(=O)CCCl
H 3.95 -1.06 -2.17
C 0.22 -0.89 -1.08
H 3.60 -1.15 -3.92
O 1.47 -0.56 -1.50
H 3.34 0.36 -3.00
N -0.20 -0.29 -0.05
C -1.33 0.96 1.98
C -2.17 1.54 3.10
Cl -1.28 2.87 3.89
C -2.08 -0.15 1.30
H -3.10 1.95 2.73
O 1.21 -1.89 -3.32
H -2.38 0.80 3.86
O -1.49 -0.78 0.25
C 1.89 -1.15 -2.67
C 3.29 -0.72 -2.97
H -1.08 1.73 1.24
H -0.32 -1.64 -1.64
H -0.38 0.59 2.35
O -3.18 -0.52 1.62

Vibrational wavenumbers, cm⁻¹: 19, 53, 59, 90, 93, 96, 121, 132, 155, 222, 281, 303, 374, 412, 479, 552, 578, 589, 653, 673, 783, 787, 869, 950, 969, 1015, 1027, 1036, 1073, 1093, 1170, 1170, 1213, 1237, 1293, 1307, 1340, 1395, 1414, 1459, 1479, 1485, 1502, 1705, 1828, 1843, 3070, 3082, 3114, 3124, 3146, 3178, 3190, 3207
Zero-point energy: 90.8 kcal/mol
Entropy at 298.15 K (vibrations below 60 cm^-1 counted as 60): 495.1 J/(mol K)
Rotational constants (GHz): 1.640, 0.255, 0.222

CC(=O)O/C=N\OC(=O)CCCl, C6H8ClNO4

20
CC(=O)O/C=N\OC(=O)CCCl
H 0.14 1.87 -3.92
C -0.78 -0.76 2.46
H -2.23 -2.17 3.22
H 1.66 1.62 -4.82
C 0.99 1.21 -4.07
Cl -1.07 -1.33 5.08
O 0.86 0.60 -1.80
O -2.56 -0.87 0.86
H -0.33 0.20 2.74
O -0.62 -0.23 0.05
C -1.41 -0.64 1.10
C -1.82 -1.19 3.46
C 1.39 0.41 -0.57
H 0.61 0.24 -4.38
H 0.05 -1.47 2.41
H -2.63 -0.48 3.54
H 2.44 0.62 -0.43
O 2.88 1.28 -2.57
C 1.73 1.06 -2.78
N 0.71 -0.01 0.42

Vibrational wavenumbers, cm⁻¹: 22, 37, 62, 93, 95, 109, 120, 131, 153, 228, 253, 303, 418, 520, 551, 560, 564, 597, 643, 711, 788, 795, 868, 922, 978, 1001, 1016, 1027, 1073, 1093, 1139, 1171, 1201, 1230, 1295, 1307, 1332, 1395, 1413, 1460, 1478, 1484, 1501, 1719, 1828, 1846, 3069, 3083, 3114, 3125, 3145, 3178, 3190, 3245
Zero-point energy: 91.0 kcal/mol
Entropy at 298.15 K (vibrations below 60 cm^-1 counted as 60): 489.7 J/(mol K)
Rotational constants (GHz): 2.452, 0.246, 0.224